Computed enthalpies of isomers (isolated molecules, 298.15 K)

**C5H10O5Si (±0.5 kcal/mol)**

isomer: relative enthalpy (kcal/mol)
CC(=O)O[SiH2]OCCC(=O)O: 0.0
CC(=O)OCO[SiH2]OC(C)=O: 4.9
COC(=O)COC(=O)OC[SiH3]: 79.6
COC(=O)CO[SiH2]OC(C)=O: 12.4
O=C(O)CCOC(=O)OC[SiH3]: 66.6

**C14H10F2 (±0.3 kcal/mol)**

F/C=C\c1cccc(-c2ccc(F)cc2)c1: 0.0
F/C=C/c1cccc(-c2ccc(F)cc2)c1: 0.7

**C7H10O2 (±0.19 kcal/mol)**

CC(=O)/C(C)=C\[C@@H]1CO1: 2.0
CC(=O)/C(C)=C/[C@@H]1CO1: 0.0

**C13H21N5S (±0.3 kcal/mol)**

CS[C@@H]1CC[C@@]2(Nc3cnncn3)CCNC[C@@H]2C1: 0.2
CS[C@@H]1CC[C@]2(Nc3cnncn3)CCNC[C@@H]2C1: 3.3
CS[C@@H]1CC[C@@]2(Nc3cnncn3)CCNC[C@H]2C1: 6.4
CS[C@@H]1CC[C@]2(Nc3cnncn3)CCNC[C@H]2C1: 0.0

**C12H14N2O (±0.2 kcal/mol)**

C=CCCC(=O)/N=C\c1ccc(N)cc1: 3.0
C=CCCC(=O)/N=C/c1ccc(N)cc1: 0.0

**C10H11NO4 (±0.7 kcal/mol)**

COCNC(=O)c1cccc(C(=O)O)c1: 0.0
O=C(O)[C@@H](N[C@@H]1CO1)Oc1ccccc1: 45.1
COC(=O)CC(=O)OCc1ccncc1: 11.5
O=C(CC(=O)OO)NCc1ccccc1: 53.7
O=C(CCO)OC(=O)Cc1ccncc1: 11.1

**C9H14O2 (±0.2 kcal/mol)**

CO/C(=C/CC(C)=O)C1CC1: 0.0
CO/C(=C\CC(C)=O)C1CC1: 2.0

**C8H11NO (±0.2 kcal/mol)**

C#CC[C@@H]1C[N@@]1CC(C)=O: 0.0
C#CC[C@@H]1C[N@]1CC(C)=O: 3.0